Calculated tautomers (gas phase, 298.15 K, from a machine-learned potential, ±0.5 kcal/mol):

tautomer A	tautomer B	ΔH (A to B) (kcal/mol)	ΔG (A to B) (kcal/mol)	B at equilibrium (%)
NC1CC(C(F)(F)F)CCC1=O	NC1=C(O)CCC(C(F)(F)F)C1	4.5	4.9	<1
NC1CC(C(F)(F)F)CCC1=O	NC1CC(C(F)(F)F)CC=C1O	7.4	8.1	<1
NC1CC(C(F)(F)F)CCC1=O	NC1=CC(C(F)(F)F)CCC1O	8.3	8.9	<1
NC1CC(C(F)(F)F)CCC1=O	N=C1CC(C(F)(F)F)CCC1O	3.6	4.4	<1
NC1CC(C=O)CCC1=O	N=C1CC(=CO)CCC1O	11.3	11.8	<1
NC1CC(C=O)CCC1=O	N=C1CC(C=O)CCC1O	3.5	4.2	<1
NC1CC(C=O)CCC1=O	NC1=CC(=CO)CCC1O	11.5	11.9	<1
NC1CC(C=O)CCC1=O	NC1CC(=CO)CCC1=O	7.5	7.1	<1